## Effects of one substituent (calculated, isolated molecules, 298.15 K, from a machine-learned potential, ±0.5 kcal/mol)

### Bond dissociation enthalpy

substituent	molecule	product	bond dissociation enthalpy (kcal/mol)
ethynyl	C#Cc1cccc(CCF)c1	C#Cc1c[c]cc(CCF)c1 + [H]	113.0
oxiranyl	FCCc1cccc(C2CO2)c1	FCCc1c[c]cc(C2CO2)c1 + [H]	112.8
methylthio	CSc1cccc(CCF)c1	CSc1c[c]cc(CCF)c1 + [H]	112.5
carbamoyl	NC(=O)c1cccc(CCF)c1	NC(=O)c1c[c]cc(CCF)c1 + [H]	112.8
cyclopropyl	FCCc1cccc(C2CC2)c1	FCCc1c[c]cc(C2CC2)c1 + [H]	112.5
chloro	FCCc1cccc(Cl)c1	FCCc1c[c]cc(Cl)c1 + [H]	112.9
methyl	Cc1cccc(CCF)c1	Cc1c[c]cc(CCF)c1 + [H]	112.5
H	FCCc1ccccc1	FCCc1c[c]ccc1 + [H]	112.7
phenyl	FCCc1cccc(-c2ccccc2)c1	FCCc1c[c]cc(-c2ccccc2)c1 + [H]	112.7
4-methylphenyl	Cc1ccc(-c2cccc(CCF)c2)cc1	Cc1ccc(-c2c[c]cc(CCF)c2)cc1 + [H]	112.6
amino	Nc1cccc(CCF)c1	Nc1c[c]cc(CCF)c1 + [H]	112.5

### Proton affinity

substituent	molecule	product	proton affinity (kcal/mol)
methyl	Cc1coc(CO)n1	Cc1coc(CO)[nH+]1	220.6
carbamoyl	NC(=O)c1coc(CO)n1	NC(=O)c1coc(CO)[nH+]1	214.1
amino	Nc1coc(CO)n1	Nc1coc(CO)[nH+]1	219.0
trifluoromethyl	OCc1nc(C(F)(F)F)co1	OCc1[nH+]c(C(F)(F)F)co1	206.9
methoxycarbonyl	COC(=O)c1coc(CO)n1	COC(=O)c1coc(CO)[nH+]1	217.6
cyano	N#Cc1coc(CO)n1	N#Cc1coc(CO)[nH+]1	203.8
nitro	O=[N+]([O-])c1coc(CO)n1	O=[N+]([O-])c1coc(CO)[nH+]1	202.6
acetoxy	CC(=O)Oc1coc(CO)n1	CC(=O)Oc1coc(CO)[nH+]1	216.4
dimethylamino	CN(C)c1coc(CO)n1	CN(C)c1coc(CO)[nH+]1	221.8
H	OCc1ncco1	OCc1[nH+]cco1	217.0
fluoro	OCc1nc(F)co1	OCc1[nH+]c(F)co1	207.2
benzyl	OCc1nc(Cc2ccccc2)co1	OCc1[nH+]c(Cc2ccccc2)co1	223.4

substituent	molecule	product	proton affinity (kcal/mol)
isopropenyl	C=C(C)C(O)(O)COC	C=C(C)C(O)([OH2+])COC	198.4
methylthio	COCC(O)(O)SC	COCC(O)([OH2+])SC	193.2
2-hydroxyethyl	COCC(O)(O)CCO	COCC(O)([OH2+])CCO	211.2
trifluoromethoxy	COCC(O)(O)OC(F)(F)F	COCC(O)([OH2+])OC(F)(F)F	183.0
dimethylphosphino	COCC(O)(O)P(C)C	COCC(O)([OH2+])P(C)C	199.6
H	COCC(O)O	COCC(O)[OH2+]	193.9